Reaction energies (calculated, gas phase, 298.15 K, ±0.8 kcal/mol)

reaction,type,heat of reaction (kcal/mol),Gibbs energy of reaction (kcal/mol)
CC(C)(C)N1CC(C2CC2)CC1=O + [H][H] -> CC(C)C1CC(=O)N(C(C)(C)C)C1,opening of the three-membered ring with hydrogen,-37.8,-29.6
CC(C)(C)N1CC(C2CC2)CC1=O + ClCl -> CC(C)(C)N1CC(C2CC2)C(Cl)C1=O + Cl,chlorination of a saturated carbon,-28.2,-27.6
CC(C)(C)N1CC(C2CC2)CC1=O + [H][H] -> CCCC1CC(=O)N(C(C)(C)C)C1,opening of the three-membered ring with hydrogen,-36.0,-28.3
CC(C)(C)N1CC(C2CC2)CC1=O + C -> CC + CC(C)N1CC(C2CC2)CC1=O,exchange of groups with methane,3.2,1.3
CC(C)(C)N1CC(C2CC2)CC1=O + ClCl -> CC(C)(C)N1C(=O)CC(C2CC2)C1Cl + Cl,chlorination of a saturated carbon,-34.9,-34.1